# Calculated isomers (gas phase, 298.15 K)

## C7H11FS2 (±0.02 eV)

isomer	relative enthalpy (eV)
C=C[C@H](SC)S/C=C\CF	1.049
C=C[C@H](CF)S/C=C\SC	0.972
F[C@H]1CSCC[C@H]2CS[C@@H]21	0.000

## C11H11F3O (±0.011 eV)

isomer	relative enthalpy (eV)
OCC/C=C\c1ccc(C(F)(F)F)cc1	0.069
OCC/C=C/c1ccc(C(F)(F)F)cc1	0.000

## C11H16BrF2N4O4P (±0.014 eV)

isomer	relative enthalpy (eV)
C[P@](n1nc(Br)nc1C(F)(F)C(=O)CCO)[C@@](C)(CO)C(N)=O	0.098
C[P@](n1nc(Br)nc1C(F)(F)C(=O)CCO)[C@](C)(CO)C(N)=O	0.000

## C8H18O3Si (±0.01 eV)

isomer	relative enthalpy (eV)
CC(=O)C[C@H](O)[C@H](O)[Si](C)(C)C	0.012
CC(=O)C[C@H](O)[C@@H](O)[Si](C)(C)C	0.000